# Calculated bonds broken and formed (gas phase, 298.15 K, bond dissociation enthalpies in kJ/mol, ±1.9 kJ/mol)

NC1CCSC1 + chloromethane (CCl) → CC1CSCC1N + hydrogen chloride (Cl); broken C-H in NC1CCSC1 411.7, C-Cl in chloromethane (CCl) 349.7; formed C-C in CC1CSCC1N 368.7, H-Cl in hydrogen chloride (Cl) 431.1; ΔH 761.4 - 799.8 = -38.4 kJ/mol

NC1CCSCC1 + methane (C) → methylamine (CN) + C1CCSCC1; broken N-C in NC1CCSCC1 362.4, C-H in methane (C) 438.0; formed N-C in methylamine (CN) 352.4, C-H in C1CCSCC1 414.6; ΔH 800.4 - 767.0 = 33.4 kJ/mol